Calculated enthalpies of isomers (isolated molecules, 298.15 K):

C13H19N3O2S (±3 kJ/mol):

isomer: enthalpy above the lowest of these (kJ/mol)
- O=S(=O)(N[C@H]1CN[C@H]2CCCN[C@H]21)c1ccccc1: 0
- C=C[C@H]1CS[C@H](Cc2ncncc2CO)CN[C@H]1O: 56
- CC(C)Oc1nnc(C(C)(C)CO)cc1SCC#N: 79
- O=S(=O)(C1CCCC1)[C@H]1C[C@@H]2Cc3[nH]nnc3C[C@@H]21: 101

C12H21BrN2O (±3 kJ/mol):

- CCC(C)(C)[C@]1(C#N)CN(CO)CC[C@@H]1Br: 0
- O[C@H](C1CNCNC1)[C@]12CC[C@H]1C[C@H](Br)C2: 45

C13H12O3 (±3 kJ/mol):

- O=C(Cc1ccco1)[C@H](O)c1ccccc1: 0
- O=C(O)[C@@H]1C=C[C@@H](Oc2ccccc2)C=C1: 2
- CC#C[C@H]1C(=O)OC[C@@H]1Oc1ccccc1: 100
- C#CC[C@H]1C(=O)OC[C@@H]1Oc1ccccc1: 108
- C#CC[C@H]1COC(=O)[C@@H]1Oc1ccccc1: 118
- C#CC(=O)/C=C/[C@H](O)c1ccc(OC)cc1: 225

C6H10O (±0.7 kJ/mol):

- O/C=C\CC1CC1: 0
- O/C=C/CC1CC1: 1

C8H11F3 (±0.9 kJ/mol):

- FC(F)(F)[C@H]1CC[C@@H]1C1CC1: 0
- FC(F)(F)[C@H]1CC[C@H]1C1CC1: 8

C10H15NO (±0.9 kJ/mol):

- C=C[C@H](N/C=C\C1CC1)[C@H]1CO1: 0
- C=C[C@H](N/C=C\C1CC1)[C@@H]1CO1: 1
- C=C[C@H](N/C=C/C1CC1)[C@H]1CO1: 4
- C=C[C@H](N/C=C/C1CC1)[C@@H]1CO1: 6

C12H21NO (±1 kJ/mol):

- C1CC[C@]23NCC[C@H]2OCCC[C@@H]3C1: 0
- C1CC[C@]23NCC[C@H]2OCCC[C@H]3C1: 3
- C1CC[C@]23NCC[C@@H]2OCCC[C@@H]3C1: 8
- C1CC[C@]23NCC[C@@H]2OCCC[C@H]3C1: 41

C7H11ClO (±0.8 kJ/mol):

- CC(=O)C/C=C(\C)CCl: 0
- CC(=O)C/C=C(/C)CCl: 1